**Calculated isomers of C8H9F3O2 (isolated molecules, 298.15 K, ±0.2 kcal/mol)**

isomer	enthalpy above the lowest of these (kcal/mol)
CC(=O)O[C@@H]1C[C@@H]1/C=C\C(F)(F)F	3.3
CC(=O)O[C@@H]1C[C@H]1/C=C\C(F)(F)F	2.7
CC(=O)O[C@@H]1C[C@H]1/C=C/C(F)(F)F	0.7
CC(=O)O[C@@H]1C[C@@H]1/C=C/C(F)(F)F	0.0